# Calculated reaction energies (isolated molecules, 298.15 K, ±3 kJ/mol)

reaction: type | heat of reaction (kJ/mol) | ΔG (kJ/mol)
C1OC2CSC2CS1 + OO -> O=S1CC2OCSCC21 + O: oxidation of the sulfur atom with hydrogen peroxide | -216 | -212